Calculated reaction enthalpies from bond strengths (isolated molecules, 298.15 K, bond dissociation enthalpies in kcal/mol, ±0.5 kcal/mol):

CC(C)(C)c1nc(O)cs1 + hydrogen bromide, Br -> CC(C)(C)Br + Oc1cscn1
Broken: C-C in CC(C)(C)c1nc(O)cs1 102.3, Br-H in hydrogen bromide, Br 87.2
Formed: C-Br in CC(C)(C)Br 71.1, C-H in Oc1cscn1 112.8
ΔH = 189.5 - 183.9 = 5.6 kcal/mol